# Computed conformers (gas phase, atoms numbered as in the SMILES, hydrogens last, ±0.4 kJ/mol)

## O=CCC(=O)OC(=O)Cc1ccco1

conformer	shape	energy above the lowest (kJ/mol)
1	O1-C2-C3-C4 138°; C2-C3-C4-O5 54°; C3-C4-O6-C7 163°; C4-O6-C7-O8 129°; O6-C7-C9-C10 -45°	0.00
2	O1-C2-C3-C4 130°; C2-C3-C4-O5 0°; C3-C4-O6-C7 161°; C4-O6-C7-O8 134°; O6-C7-C9-C10 -32°	1.97
3	O1-C2-C3-C4 9°; C2-C3-C4-O5 127°; C3-C4-O6-C7 -23°; C4-O6-C7-O8 -25°; O6-C7-C9-C10 169°	3.76
4	O1-C2-C3-C4 142°; C2-C3-C4-O5 149°; C3-C4-O6-C7 172°; C4-O6-C7-O8 126°; O6-C7-C9-C10 -44°	9.49
5	O1-C2-C3-C4 -138°; C2-C3-C4-O5 -30°; C3-C4-O6-C7 46°; C4-O6-C7-O8 17°; O6-C7-C9-C10 84°	10.83

## CCCCC(C)C

conformer	shape	energy above the lowest (kJ/mol)
1	C1-C2-C3-C4 180°; C2-C3-C4-C5 -175°; C3-C4-C5-C6 174°	0.00
2	C1-C2-C3-C4 -175°; C2-C3-C4-C5 -59°; C3-C4-C5-C6 179°	1.36
3	C1-C2-C3-C4 64°; C2-C3-C4-C5 172°; C3-C4-C5-C6 62°	2.26
4	C1-C2-C3-C4 -59°; C2-C3-C4-C5 -57°; C3-C4-C5-C6 179°	2.60
5	C1-C2-C3-C4 180°; C2-C3-C4-C5 180°; C3-C4-C5-C6 -63°	3.30

## C=C(C)/C=C/[C@@H]1C[C@H]1CCO

conformer	shape	energy above the lowest (kJ/mol)
1	C1-C2-C4-C5 -180°; C4-C5-C6-C7 92°; C7-C8-C9-C10 -87°; C8-C9-C10-O11 64°; C9-C10-O11-H27 -53°	0.00
2	C1-C2-C4-C5 -180°; C4-C5-C6-C7 92°; C7-C8-C9-C10 154°; C8-C9-C10-O11 -177°; C9-C10-O11-H27 -60°	2.57
3	C1-C2-C4-C5 -179°; C4-C5-C6-C7 36°; C7-C8-C9-C10 154°; C8-C9-C10-O11 -180°; C9-C10-O11-H27 -179°	2.91
4	C1-C2-C4-C5 179°; C4-C5-C6-C7 -20°; C7-C8-C9-C10 159°; C8-C9-C10-O11 -61°; C9-C10-O11-H27 -63°	3.85
5	C1-C2-C4-C5 -179°; C4-C5-C6-C7 146°; C7-C8-C9-C10 147°; C8-C9-C10-O11 60°; C9-C10-O11-H27 -66°	7.28

## C=C(C)/C=C\[C@@H]1C[C@H]1CCO

conformer	shape	energy above the lowest (kJ/mol)
1	C1-C2-C4-C5 48°; C4-C5-C6-C7 -145°; C7-C8-C9-C10 156°; C8-C9-C10-O11 -63°; C9-C10-O11-H27 55°	0.00
2	C1-C2-C4-C5 -180°; C4-C5-C6-C7 -148°; C7-C8-C9-C10 153°; C8-C9-C10-O11 64°; C9-C10-O11-H27 -175°	2.96
3	C1-C2-C4-C5 -43°; C4-C5-C6-C7 -150°; C7-C8-C9-C10 161°; C8-C9-C10-O11 -66°; C9-C10-O11-H27 179°	3.81
4	C1-C2-C4-C5 180°; C4-C5-C6-C7 -146°; C7-C8-C9-C10 -84°; C8-C9-C10-O11 -64°; C9-C10-O11-H27 177°	3.82
5	C1-C2-C4-C5 179°; C4-C5-C6-C7 -147°; C7-C8-C9-C10 -84°; C8-C9-C10-O11 178°; C9-C10-O11-H27 180°	4.79

## C[S@@](=O)[C@@H](Br)Cc1ccc(N)cc1

conformer	shape	energy above the lowest (kJ/mol)
1	C1-S2-C4-Br5 72°; S2-C4-C6-C7 -59°; C4-C6-C7-C8 87°; C9-C10-N11-H22 -27°	0.00
2	C1-S2-C4-Br5 73°; S2-C4-C6-C7 -59°; C4-C6-C7-C8 -93°; C9-C10-N11-H22 -156°	0.08
3	C1-S2-C4-Br5 70°; S2-C4-C6-C7 171°; C4-C6-C7-C8 100°; C9-C10-N11-H22 -156°	1.05
4	C1-S2-C4-Br5 149°; S2-C4-C6-C7 75°; C4-C6-C7-C8 -105°; C9-C10-N11-H22 -26°	8.62

## C[S@@](=O)[C@H](Br)Cc1ccc(N)cc1

conformer	shape	energy above the lowest (kJ/mol)
1	C1-S2-C4-Br5 72°; S2-C4-C6-C7 -161°; C4-C6-C7-C8 -99°; C9-C10-N11-H22 156°	0.00
2	C1-S2-C4-Br5 71°; S2-C4-C6-C7 -159°; C4-C6-C7-C8 80°; C9-C10-N11-H22 27°	0.10
3	C1-S2-C4-Br5 -51°; S2-C4-C6-C7 -61°; C4-C6-C7-C8 98°; C9-C10-N11-H22 26°	1.80
4	C1-S2-C4-Br5 -55°; S2-C4-C6-C7 -171°; C4-C6-C7-C8 75°; C9-C10-N11-H22 -157°	5.88
5	C1-S2-C4-Br5 53°; S2-C4-C6-C7 65°; C4-C6-C7-C8 82°; C9-C10-N11-H22 156°	7.19